**Bond dissociation enthalpies, calculated (isolated molecules, 298.15 K, ±0.6 kcal/mol)**

CSc1cccc(C=CCOC(C)=O)c1:

bond  radicals formed                                   bond dissociation enthalpy (kcal/mol)
C-S   methyl radical, [CH3] + CC(=O)OCC=Cc1cccc([S])c1  67.7
C-O   [CH2]C=Cc1cccc(SC)c1 + CC([O])=O                  69.5
C-H   CSc1cccc(C=C[CH]OC(C)=O)c1 + hydrogen atom, [H]   79.3
C-S   C[S] + CC(=O)OCC=Cc1c[c]ccc1                      86.6
C-C   CSc1cccc(C=CCO[C]=O)c1 + methyl radical, [CH3]    94.1
C-H   [CH2]Sc1cccc(C=CCOC(C)=O)c1 + hydrogen atom, [H]  94.5
C-H   [CH2]C(=O)OCC=Cc1cccc(SC)c1 + hydrogen atom, [H]  99.6
C-C   [CH]=Cc1cccc(SC)c1 + [CH2]OC(C)=O                 100.3
C-O   CSc1cccc(C=CC[O])c1 + acetyl radical, C[C]=O      100.4
C-H   CSc1cccc([C]=CCOC(C)=O)c1 + hydrogen atom, [H]    101.6
C-H   CSc1cccc(C=[C]COC(C)=O)c1 + hydrogen atom, [H]    109.9
C-H   CSc1[c]c(C=CCOC(C)=O)ccc1 + hydrogen atom, [H]    111.7
C-H   CSc1c[c]cc(C=CCOC(C)=O)c1 + hydrogen atom, [H]    112.7
C-H   CSc1[c]ccc(C=CCOC(C)=O)c1 + hydrogen atom, [H]    113.6
C-H   CSc1cc[c]c(C=CCOC(C)=O)c1 + hydrogen atom, [H]    113.7
C-C   CSc1c[c]ccc1 + [CH]=CCOC(C)=O                     117.2

O=C1OCCC1F:

bond  radicals formed                     bond dissociation enthalpy (kcal/mol)
C-H   O=C1OCC[C]1F + hydrogen atom, [H]   93.6
C-H   O=C1O[CH]CC1F + hydrogen atom, [H]  97.7
C-H   O=C1OC[CH]C1F + hydrogen atom, [H]  100.0
C-F   O=C1[CH]CCO1 + fluorine atom, [F]   103.6

C=CC(CO)OCC=Cc1cccs1:

bond  radicals formed                                   bond dissociation enthalpy (kcal/mol)
C-O   C=CC([O])CO + [CH2]C=Cc1cccs1                     66.1
C-C   C=C[CH]OCC=Cc1cccs1 + [CH2]O                      70.7
C-H   C=CC(CO)O[CH]C=Cc1cccs1 + hydrogen atom, [H]      75.1
C-O   C=C[CH]CO + [O]CC=Cc1cccs1                        75.3
C-H   C=C[C](CO)OCC=Cc1cccs1 + hydrogen atom, [H]       83.7
C-H   C=CC([CH]O)OCC=Cc1cccs1 + hydrogen atom, [H]      95.2
C-O   [CH2]C(C=C)OCC=Cc1cccs1 + hydroxyl radical, [OH]  96.3
C-C   vinyl radical, [CH]=C + OC[CH]OCC=Cc1cccs1        98.4
C-C   [CH2]OC(C=C)CO + [CH]=Cc1cccs1                    98.7
C-H   C=CC(CO)OCC=[C]c1cccs1 + hydrogen atom, [H]       102.2
O-H   C=CC(C[O])OCC=Cc1cccs1 + hydrogen atom, [H]       107.3
C-H   C=[C]C(CO)OCC=Cc1cccs1 + hydrogen atom, [H]       109.8
C-H   C=CC(CO)OC[C]=Cc1cccs1 + hydrogen atom, [H]       110.0
C-H   [CH]=CC(CO)OCC=Cc1cccs1 + hydrogen atom, [H]      111.1
C-H   C=CC(CO)OCC=Cc1c[c]cs1 + hydrogen atom, [H]       115.6
C-H   C=CC(CO)OCC=Cc1[c]ccs1 + hydrogen atom, [H]       115.7
C-H   C=CC(CO)OCC=Cc1cc[c]s1 + hydrogen atom, [H]       117.6
C-C   [CH]=CCOC(C=C)CO + [c]1cccs1                      123.0

COC(CNC(C)=O)(OC)C(C)C:

bond  radicals formed                                  bond dissociation enthalpy (kcal/mol)
C-C   CO[C](OC)C(C)C + [CH2]NC(C)=O                    80.2
C-O   methyl radical, [CH3] + COC([O])(CNC(C)=O)C(C)C  81.0
C-C   CO[C](CNC(C)=O)OC + isopropyl radical, C[CH]C    82.8
C-C   C[CH]C(CNC(C)=O)(OC)OC + methyl radical, [CH3]   87.9
C-C   COC(CN[C]=O)(OC)C(C)C + methyl radical, [CH3]    87.9
C-O   methoxy radical, C[O] + CO[C](CNC(C)=O)C(C)C     88.9
C-H   COC([CH]NC(C)=O)(OC)C(C)C + hydrogen atom, [H]   90.4
C-H   COC(CNC(C)=O)(OC)[C](C)C + hydrogen atom, [H]    94.2
C-N   [CH2]C(OC)(OC)C(C)C + CC([NH])=O                 95.9
C-N   COC(C[NH])(OC)C(C)C + acetyl radical, C[C]=O     96.0
C-H   [CH2]OC(CNC(C)=O)(OC)C(C)C + hydrogen atom, [H]  97.2
C-H   [CH2]C(=O)NCC(OC)(OC)C(C)C + hydrogen atom, [H]  97.8
C-H   [CH2]C(C)C(CNC(C)=O)(OC)OC + hydrogen atom, [H]  100.4
N-H   COC(C[N]C(C)=O)(OC)C(C)C + hydrogen atom, [H]    106.9